Geometry (computed, isolated molecules, Å, at the energy minimum):

34
C16H17P
H -1.910 -0.695 5.638
C 0.176 0.678 -1.861
H -3.635 0.172 -1.388
H -1.844 -3.692 2.917
H -0.487 -2.818 3.659
H 0.350 0.027 0.166
C -1.569 -2.965 3.678
H -0.542 -0.409 4.546
C 2.122 1.983 -2.732
H -1.944 0.681 4.534
C 3.489 2.178 -2.884
C 1.632 0.878 -2.032
H 5.454 1.420 -2.458
H -1.852 -3.367 4.651
H 2.181 -0.905 -0.971
C -1.610 -0.827 1.903
C -0.711 0.957 -2.907
H -2.754 0.985 -3.549
H 4.606 -0.555 -1.228
C -1.628 -0.355 4.642
C -1.706 0.025 -0.463
C -2.075 0.774 -2.735
C 3.914 0.163 -1.646
C -0.334 0.215 -0.650
H 1.428 2.707 -3.137
H 3.851 3.044 -3.420
C 4.390 1.269 -2.341
H -0.522 -0.800 1.922
C -2.571 0.313 -1.521
H -0.324 1.296 -3.858
P -2.481 -1.394 3.387
H -3.363 -0.501 0.827
C 2.546 -0.031 -1.493
C -2.278 -0.451 0.803
SMILES: CP(C)/C=C/c1cccc(-c2ccccc2)c1

34
C16H17P
C -1.723 -0.891 0.702
H -3.294 -2.205 0.004
H 5.577 1.060 1.047
H 4.629 0.571 3.282
C 3.987 0.589 2.413
C 1.781 0.334 1.443
C -0.355 -0.633 0.597
C -1.723 0.216 2.850
C -0.368 0.492 2.720
H 2.227 0.096 3.530
H 0.143 1.057 3.487
C -2.396 -0.479 1.854
C 4.521 0.859 1.157
H -1.818 -1.716 -4.638
H -1.089 1.287 -1.125
H -3.452 -0.693 1.959
H -2.871 -0.358 -4.188
C 0.336 0.061 1.591
C 2.630 0.329 2.554
C 2.330 0.601 0.186
H -1.297 -0.063 -4.953
H 4.092 1.073 -0.935
H -0.878 1.762 -2.813
C -1.411 1.085 -2.145
P -0.994 -0.643 -2.621
C 3.687 0.862 0.044
H 0.189 -1.004 -0.262
H 1.689 0.618 -0.686
H -2.258 0.552 3.728
H -2.482 1.271 -2.222
C -1.837 -0.698 -4.252
C -2.236 -1.578 -1.674
H -2.876 -2.209 -2.285
C -2.460 -1.607 -0.349
SMILES: CP(C)/C=C\c1cccc(-c2ccccc2)c1

20
C10H7ClO2
H 0.765 -0.169 2.288
C 0.916 -0.427 -2.310
O -3.241 0.179 1.529
H 2.385 -1.484 1.101
H 0.514 -0.142 -3.271
H -4.194 0.037 1.566
C -3.064 1.513 1.578
C 0.331 0.202 1.365
C 0.370 0.065 -1.137
C 0.892 -0.306 0.106
C -1.643 1.917 1.530
C -0.655 1.059 1.454
H -1.468 2.984 1.561
C 1.996 -1.302 -2.245
H -0.473 0.742 -1.182
H 3.368 -2.368 -0.994
C 1.973 -1.186 0.146
O -3.977 2.295 1.649
C 2.531 -1.687 -1.025
Cl 2.678 -1.921 -3.709
SMILES: O=C(O)C=C=Cc1ccc(Cl)cc1